Isomers (calculated, isolated molecules, 298.15 K):

C20H32N2O2 (±0.015 eV)

isomer,enthalpy above the lowest of these (eV)
O=C(C/C=C/N1CCC[C@H]2COCC[C@@H]21)[C@@]12CCCN[C@H]1CCC2,0.352
O=C(C/C=C/N1CCC[C@H]2COCC[C@@H]21)[C@@]12CCCN[C@@H]1CCC2,0.297
O=C(C/C=C/N1CCC[C@H]2COCC[C@H]21)[C@]12CCCN[C@H]1CCC2,0.133
O=C(C/C=C/N1CCC[C@H]2COCC[C@H]21)[C@@]12CCCN[C@@H]1CCC2,0.000

C7H10O (±0.008 eV)

isomer,enthalpy above the lowest of these (eV)
C=CC/C=C\C(=C)O,0.116
C=CC/C=C/C(=C)O,0.000

C6H9NO4S (±0.02 eV)

isomer,enthalpy above the lowest of these (eV)
C#CCS(=O)(=O)NCC(=O)OC,1.459
CCOc1ccoc1S(N)(=O)=O,1.098
C[S@](=O)CC(=O)C(=O)CC(N)=O,0.000